# Isomers of C9H17NO (calculated, gas phase, 298.15 K, from a machine-learned potential, ±0.2 kcal/mol)

| isomer | relative enthalpy (kcal/mol) |
| --- | --- |
| CN(C)[C@H](O)/C=C/C1CCC1 | 0.0 |
| CN(C)[C@H](O)/C=C\C1CCC1 | 1.2 |